Calculated proton affinities of NCCCCCC=O (gas phase, 298.15 K, machine-learned potential, ±1.9 kJ/mol)

ion formed: atom, proton affinity (kJ/mol)
[NH3+]CCCCCC=O: N, 981.9